Molecules relaxed and distorted: computed positions (Å); atoms in the order of the SMILES, hydrogens last

COc1ccc([C@H](N)CN(C)C)cc1

6.9 kcal/mol higher:
Positions:
C1 5.075 -1.119 1.671
O2 4.376 -1.347 0.463
C3 3.039 -1.096 0.473
C4 2.369 -1.330 -0.731
C5 1.009 -1.099 -0.823
C6 0.274 -0.640 0.276
C7 -1.203 -0.360 0.166
N8 -1.955 -1.537 -0.268
C9 -1.433 0.847 -0.751
N10 -2.843 1.082 -1.023
C11 -3.566 1.558 0.100
C12 -2.988 2.099 -2.049
C13 0.956 -0.420 1.463
C14 2.330 -0.639 1.576
H15 4.697 -1.757 2.471
H16 6.111 -1.369 1.469
H17 5.005 -0.074 1.977
H18 2.937 -1.686 -1.579
H19 0.513 -1.279 -1.769
H20 -1.547 -0.091 1.169
H21 -1.379 -2.134 -0.845
H22 -2.737 -1.230 -0.835
H23 -0.938 0.660 -1.707
H24 -0.955 1.734 -0.299
H25 -3.559 0.672 0.905
H26 -4.600 1.687 -0.087
H27 -3.135 2.377 0.639
H28 -2.580 3.071 -1.731
H29 -4.042 2.231 -2.288
H30 -2.465 1.788 -2.952
H31 0.410 -0.068 2.330
H32 2.820 -0.455 2.519

Relaxed:
Positions:
C1 5.075 -1.119 1.671
O2 4.376 -1.347 0.463
C3 3.039 -1.096 0.473
C4 2.369 -1.330 -0.731
C5 1.009 -1.099 -0.823
C6 0.274 -0.640 0.276
C7 -1.203 -0.360 0.166
N8 -1.955 -1.537 -0.268
C9 -1.433 0.847 -0.751
N10 -2.843 1.082 -1.023
C11 -3.565 1.477 0.174
C12 -2.988 2.099 -2.049
C13 0.956 -0.420 1.463
C14 2.330 -0.639 1.576
H15 4.697 -1.757 2.471
H16 6.111 -1.369 1.469
H17 5.005 -0.074 1.977
H18 2.937 -1.686 -1.579
H19 0.513 -1.279 -1.769
H20 -1.547 -0.091 1.169
H21 -1.379 -2.134 -0.845
H22 -2.737 -1.230 -0.835
H23 -0.938 0.660 -1.707
H24 -0.955 1.734 -0.299
H25 -3.559 0.672 0.905
H26 -4.600 1.687 -0.087
H27 -3.135 2.377 0.639
H28 -2.580 3.071 -1.731
H29 -4.042 2.231 -2.288
H30 -2.465 1.788 -2.952
H31 0.410 -0.068 2.330
H32 2.820 -0.455 2.519

CSCC(=C=O)C(F)F

2.6 kcal/mol higher:
Positions:
C1 -0.116 -1.629 1.612
S2 -0.639 0.082 1.849
C3 0.520 0.885 0.707
C4 0.264 0.533 -0.768
C5 1.112 -0.212 -1.432
O6 1.891 -0.880 -2.000
C7 -0.947 1.037 -1.426
F8 -1.053 0.509 -2.703
F9 -0.944 2.361 -1.522
H10 -0.805 -2.218 2.213
H11 0.888 -1.754 1.927
H12 -0.210 -1.955 0.557
H13 0.393 1.946 0.844
H14 1.533 0.610 0.973
H15 -1.882 0.761 -0.883

Relaxed:
Positions:
C1 -0.131 -1.632 1.610
S2 -0.645 0.076 1.837
C3 0.516 0.872 0.694
C4 0.272 0.526 -0.747
C5 1.119 -0.221 -1.427
O6 1.875 -0.890 -1.996
C7 -0.959 1.015 -1.425
F8 -1.039 0.515 -2.684
F9 -0.933 2.373 -1.532
H10 -0.788 -2.246 2.220
H11 0.896 -1.774 1.939
H12 -0.235 -1.931 0.568
H13 0.385 1.943 0.843
H14 1.535 0.621 0.984
H15 -1.869 0.753 -0.885